Computed electron affinities of radicals (gas phase, 298.15 K, from a machine-learned potential, ±0.6 kcal/mol)

radical: anion | electron affinity (kcal/mol)
- [O]c1cc(-c2ccccc2)ccn1: [O-]c1cc(-c2ccccc2)ccn1 | 65.4
- [O]c1nnc(CCOCOc2cccc3cccnc23)o1: [O-]c1nnc(CCOCOc2cccc3cccnc23)o1 | 71.5